# Electron affinities of radicals (computed, gas phase, 298.15 K, ±2 kJ/mol)

{"radical": "C#CC[C](C(=O)O)C(=O)O", "anion": "C#CC[C-](C(=O)O)C(=O)O", "electron_affinity_kj_per_mol": 314.3}
{"radical": "O=C(O)[CH]C(=O)Oc1ccncc1", "anion": "O=C(O)[CH-]C(=O)Oc1ccncc1", "electron_affinity_kj_per_mol": 350.1}
{"radical": "[C]#CCC(C(=O)O)C(=O)O", "anion": "[C-]#CCC(C(=O)O)C(=O)O", "electron_affinity_kj_per_mol": 402.7}
{"radical": "[O]C(=O)CC(=O)Oc1ccncc1", "anion": "O=C([O-])CC(=O)Oc1ccncc1", "electron_affinity_kj_per_mol": 406.0}
{"radical": "C#CCC(C([O])=O)C(=O)O", "anion": "C#CCC(C(=O)[O-])C(=O)O", "electron_affinity_kj_per_mol": 447.8}